# Calculated isomers (isolated molecules, 298.15 K)

## C11H13F3N6O (±0.04 eV)

| isomer | ΔH relative to the lowest isomer listed (eV) |
| --- | --- |
| CN(C)Cn1c(C(=O)Nc2cc[nH]c2)nnc1C(F)(F)F | 0.000 |
| N#C/C(=N\[C@@H]1[C@@H](CO)CCC[C@@H]1C(F)(F)F)n1ncnn1 | 1.395 |

## C10H9ClO3 (±0.01 eV)

| isomer | ΔH relative to the lowest isomer listed (eV) |
| --- | --- |
| O=C(/C=C/C(O)O)c1ccc(Cl)cc1 | 0.000 |
| O=C(/C=C\C(O)O)c1ccc(Cl)cc1 | 0.019 |

## C13H19N5O (±0.04 eV)

| isomer | ΔH relative to the lowest isomer listed (eV) |
| --- | --- |
| CC(C)N(C(=O)Nc1ncc[nH]1)C1(C#N)CCCC1 | 0.000 |
| CC(=O)Nc1ccnc(/N=C/[C@@H]2CNC[C@H](N)C2)c1 | 0.350 |
| COc1cc(CNc2nnc[nH]2)cc(N)c1C(C)C | 1.077 |
| CN(C)c1c(Oc2ccncc2)nnn1C(C)(C)C | 2.150 |
| c1nnncc1O[C@@H]1C[C@@H]2CNN[C@@H]2[C@H]2CCC[C@H]21 | 3.515 |

## C15H15BrN2O3 (±0.013 eV)

| isomer | ΔH relative to the lowest isomer listed (eV) |
| --- | --- |
| CC(=O)[C@@H]1[C@@H](Br)CCC[C@H]1C(=O)c1cccc2nnoc12 | 0.000 |
| CC(=O)[C@@H]1[C@@H](C(=O)c2cccc3nnoc23)CCC[C@@H]1Br | 0.005 |
| CC(=O)[C@H]1[C@@H](C(=O)c2cccc3nnoc23)CCC[C@@H]1Br | 0.109 |
| CC(=O)[C@@H]1[C@H](Br)CCC[C@@H]1C(=O)c1cccc2nnoc12 | 0.123 |

## C11H16ClNO2S (±0.03 eV)

| isomer | ΔH relative to the lowest isomer listed (eV) |
| --- | --- |
| CCc1c(C(C)(C)SC)[nH]c(C(=O)O)c1Cl | 0.000 |
| COC(=O)[C@@]12CCC[C@@H]1N[C@@H]1[C@@H](Cl)CS[C@@H]12 | 0.412 |
| CC(C)(C)c1cccc(S(=O)(=O)NCCl)c1 | 0.807 |
| CC(C)(C)CNS(=O)(=O)c1cccc(Cl)c1 | 0.821 |

## C12H16S (±0.02 eV)

| isomer | ΔH relative to the lowest isomer listed (eV) |
| --- | --- |
| CSC/C=C/CCc1ccccc1 | 0.000 |
| CC(C)(C)CC=C=Cc1cccs1 | 0.948 |

## C11H13N3O4S (±0.013 eV)

| isomer | ΔH relative to the lowest isomer listed (eV) |
| --- | --- |
| C#CS[C@@H]1CO[C@@]2(C(=O)NC(N)=O)C[C@@]2(C(N)=O)C1 | 0.000 |
| C#CS[C@@H]1CO[C@]2(C(=O)NC(N)=O)C[C@]2(C(N)=O)C1 | 0.026 |
| C#CS[C@@H]1CO[C@]2(C(=O)NC(N)=O)C[C@@]2(C(N)=O)C1 | 1.603 |
| C#CS[C@@H]1CO[C@@]2(C(=O)NC(N)=O)C[C@]2(C(N)=O)C1 | 1.726 |

## C4H7BFNO5 (±0.01 eV)

| isomer | ΔH relative to the lowest isomer listed (eV) |
| --- | --- |
| O=[N+]([O-])[C@@]1(B(O)O)CO[C@H](F)C1 | 0.000 |
| O=[N+]([O-])[C@@]1(B(O)O)CO[C@@H](F)C1 | 0.033 |